## Heats of reaction, calculated (gas phase, 298.15 K, from a machine-learned potential, ±0.9 kcal/mol)

reaction                                                                                                                 type                                             ΔH (kcal/mol)  ΔG (kcal/mol)
NC(=O)Nc1ccc(F)c2ncc(C=NO)nc12 + water (O) → NC(=O)O + Nc1ccc(F)c2ncc(C=NO)nc12                                          hydrolysis of the C(=O)-N bond                   1.0            -0.5
NC(=O)Nc1ccc(F)c2ncc(C=NO)nc12 + nitric acid (O[N+](=O)[O-]) → NC(=O)Nc1cc([N+](=O)[O-])c(F)c2ncc(C=NO)nc12 + water (O)  nitration of the aromatic ring with nitric acid  -21.8          -20.3
O=C(O)CCOCOCC(=O)O + methanol (CO) → COC(=O)COCOCCC(=O)O + water (O)                                                     esterification with methanol                     -4.2           -1.7
O=C(O)CCOCOCC(=O)O + methylamine (CN) → CNC(=O)COCOCCC(=O)O + water (O)                                                  condensation of the acid with methylamine        -8.5           -8.2